Enthalpies of isomers, computed (gas phase, 298.15 K)

C7H8O5 (±0.2 kcal/mol)

{"isomer": "O=C[C@@H](/C=C/CC(=O)O)C(=O)O", "delta_h_relative_to_the_lowest_isomer_listed_kcal_per_mol": 0.0}
{"isomer": "O=C[C@@H](/C=C\\CC(=O)O)C(=O)O", "delta_h_relative_to_the_lowest_isomer_listed_kcal_per_mol": 0.3}

C6H11N5O2 (±0.2 kcal/mol)

{"isomer": "CC(C)/C(CNc1nnon1)=N/O", "delta_h_relative_to_the_lowest_isomer_listed_kcal_per_mol": 0.0}
{"isomer": "CC(C)/C(CNc1nnon1)=N\\O", "delta_h_relative_to_the_lowest_isomer_listed_kcal_per_mol": 0.1}

C10H14BNO (±0.6 kcal/mol)

{"isomer": "CC(=O)NBCc1ccc(C)cc1", "delta_h_relative_to_the_lowest_isomer_listed_kcal_per_mol": 0.0}
{"isomer": "CC(=O)CCBc1ccc(N)cc1", "delta_h_relative_to_the_lowest_isomer_listed_kcal_per_mol": 38.5}

C13H17BrF3NO5 (±0.3 kcal/mol)

{"isomer": "NC(=O)[C@@]12OC[C@@H]3[C@H](CCO)COC[C@]31[C@H](OC(F)(F)F)[C@@H]2Br", "delta_h_relative_to_the_lowest_isomer_listed_kcal_per_mol": 0.0}
{"isomer": "NC(=O)[C@@]12OC[C@@H]3[C@H](CCO)COC[C@@]31[C@@H](OC(F)(F)F)[C@@H]2Br", "delta_h_relative_to_the_lowest_isomer_listed_kcal_per_mol": 37.7}
{"isomer": "NC(=O)[C@@]12OC[C@H]3[C@@H](CCO)COC[C@@]31[C@@H](OC(F)(F)F)[C@@H]2Br", "delta_h_relative_to_the_lowest_isomer_listed_kcal_per_mol": 72.9}

C13H20O2Si (±0.7 kcal/mol)

{"isomer": "C[Si](C)(C)C[C@@H](Cc1ccccc1)C(=O)O", "delta_h_relative_to_the_lowest_isomer_listed_kcal_per_mol": 0.0}
{"isomer": "C[Si](C)(C)C[C@@H](CC=O)Oc1ccccc1", "delta_h_relative_to_the_lowest_isomer_listed_kcal_per_mol": 29.3}
{"isomer": "C=Cc1cc([Si](C)(C)C)c(CO)cc1OC", "delta_h_relative_to_the_lowest_isomer_listed_kcal_per_mol": 42.9}
{"isomer": "C=COC[C@@H](Oc1ccccc1)[Si](C)(C)C", "delta_h_relative_to_the_lowest_isomer_listed_kcal_per_mol": 52.7}

C9H9NO4 (±0.2 kcal/mol)

{"isomer": "CC(=O)/C=N/OC(=O)Cc1ccco1", "delta_h_relative_to_the_lowest_isomer_listed_kcal_per_mol": 0.0}
{"isomer": "CC(=O)/C=N\\OC(=O)Cc1ccco1", "delta_h_relative_to_the_lowest_isomer_listed_kcal_per_mol": 3.7}

C10H15N3O (±0.2 kcal/mol)

{"isomer": "C[C@@H]1CCC[C@H]1CC(=O)c1nnc[nH]1", "delta_h_relative_to_the_lowest_isomer_listed_kcal_per_mol": 0.0}
{"isomer": "C[C@@H]1CCC[C@@H]1CC(=O)c1nnc[nH]1", "delta_h_relative_to_the_lowest_isomer_listed_kcal_per_mol": 1.3}

C11H16N2O3 (±0.7 kcal/mol)

{"isomer": "COC(CC(N)=O)(OC)c1ccc(N)cc1", "delta_h_relative_to_the_lowest_isomer_listed_kcal_per_mol": 0.0}
{"isomer": "COC(CNC(C)=O)(OC)c1ccncc1", "delta_h_relative_to_the_lowest_isomer_listed_kcal_per_mol": 11.5}
{"isomer": "CCOCc1c(C(C)=O)ccc(N)c1NO", "delta_h_relative_to_the_lowest_isomer_listed_kcal_per_mol": 43.6}
{"isomer": "CC(C)C[C@@](N)(O)c1ccc([N+](=O)[O-])cc1", "delta_h_relative_to_the_lowest_isomer_listed_kcal_per_mol": 56.0}
{"isomer": "CN(C)[C@@H](CO)Cc1ccc([N+](=O)[O-])cc1", "delta_h_relative_to_the_lowest_isomer_listed_kcal_per_mol": 75.8}